Computed bond dissociation enthalpy by substituent (isolated molecules, 298.15 K, from a machine-learned potential, ±2 kJ/mol):

substituent: molecule, product, bond dissociation enthalpy (kJ/mol)
- isopropyl: CC(C)c1cc2ccc(Br)cc2o1, CC(C)c1[c]c2ccc(Br)cc2o1 + [H], 503.1
- aminomethyl: NCc1cc2ccc(Br)cc2o1, NCc1[c]c2ccc(Br)cc2o1 + [H], 503.2
- dimethylamino: CN(C)c1cc2ccc(Br)cc2o1, CN(C)c1[c]c2ccc(Br)cc2o1 + [H], 505.2
- benzyl: Brc1ccc2cc(Cc3ccccc3)oc2c1, Brc1ccc2[c]c(Cc3ccccc3)oc2c1 + [H], 505.5
- ethynyl: C#Cc1cc2ccc(Br)cc2o1, C#Cc1[c]c2ccc(Br)cc2o1 + [H], 505.8

- tert-butyl: CC(C)(C)CNc1cccc(C=O)c1, CC(C)(C)C[NH] + O=Cc1c[c]ccc1, 421.0
- hydroxymethyl: O=Cc1cccc(NCCO)c1, O=Cc1c[c]ccc1 + [NH]CCO, 422.6
- amino: NCNc1cccc(C=O)c1, [NH]CN + O=Cc1c[c]ccc1, 422.8
- ethynyl: C#CCNc1cccc(C=O)c1, C#CC[NH] + O=Cc1c[c]ccc1, 425.3
- mercapto: O=Cc1cccc(NCS)c1, O=Cc1c[c]ccc1 + [NH]CS, 425.7

- H: NCCCN, NC[CH]CN + [H], 417.6
- acetyl: CC(=O)C(N)CCN, CC(=O)C(N)[CH]CN + [H], 417.9
- fluoromethyl: NCCC(N)CF, NC[CH]C(N)CF + [H], 418.3
- cyanomethyl: N#CCC(N)CCN, N#CCC(N)[CH]CN + [H], 419.7
- phenoxy: NCCC(N)Oc1ccccc1, NC[CH]C(N)Oc1ccccc1 + [H], 421.2